**Geometry, calculated (isolated molecules, Å, at the energy minimum)**

41
C15H21N3OSi
C 0.8051 -0.2320 0.6403
C -2.3219 0.7775 -1.2228
C 1.1027 2.2547 2.3794
C -3.3618 0.3331 -1.9328
C 0.1138 -2.0694 -0.7794
C 2.1943 -2.3877 0.5457
C -5.6118 2.8375 -2.6378
H -1.6273 -1.7958 -1.9777
H 2.9678 -0.8454 -1.3772
H 2.7596 -1.9243 1.3508
H -3.4854 -0.6928 -2.2457
H 2.3408 0.1041 4.3415
H 3.6223 1.6005 0.5746
N -6.3038 1.8323 -3.2410
C 1.0125 -1.5352 0.1518
C -5.5221 0.7948 -3.0334
H -2.3137 1.8220 -0.9399
H 3.9782 -3.2391 -0.3174
C -1.1969 -0.0475 -0.7834
H 2.6098 -3.1613 -1.4275
H 4.2002 1.3153 2.2146
H 0.8002 -0.6052 3.8596
N -4.4199 1.1565 -2.3433
C -0.9695 -1.3474 -1.2453
H -5.9583 3.8553 -2.6090
C 3.1356 -2.6257 -0.6313
H -5.6992 -0.2182 -3.3518
Si 1.8601 0.5938 1.9751
C -0.3009 0.4786 0.1486
H 1.8450 -3.3573 0.9098
C 1.8290 -0.4324 3.5402
H 2.3115 -1.4030 3.4325
H 0.0853 2.1630 2.7611
O 3.6941 -1.4224 -1.1255
H -0.4869 1.4838 0.5064
H 4.1082 -0.0166 1.0514
C 3.6118 0.8870 1.4007
H 1.0851 2.9197 1.5151
H 1.7027 2.7404 3.1513
H 0.2725 -3.0756 -1.1479
N -4.4686 2.4843 -2.0808
SMILES: C[Si](C)(C)c1cc(/C=C/n2cncn2)ccc1CCO

30
C11H13NO4S
H 2.9016 -2.1711 -3.6720
C -0.0066 2.1501 -0.5670
C 0.3528 2.4409 1.7939
O 2.8372 0.3244 -2.3133
C -1.1571 1.4158 -0.2966
O -0.1481 -1.4644 0.6497
S 2.8620 -0.9778 -1.7195
H 1.2172 -1.8021 -3.1827
H 1.6491 3.2295 0.2708
C -2.7280 0.2710 1.3028
C 0.7536 2.6617 0.4793
C -2.2808 -1.1831 1.5639
H -1.7400 1.0084 -1.1135
H -1.6724 -1.2327 2.4647
H 0.3028 2.3125 -1.5899
H -1.0948 1.5225 3.0840
H 1.8801 -0.2171 0.3949
H 0.9338 2.8449 2.6111
O 4.0775 -1.4915 -1.1681
H -3.4151 0.2751 0.4568
C 1.6787 -0.9269 -0.4033
H -3.2756 0.6208 2.1778
C -1.4840 -1.6628 0.3838
H 2.1232 -3.1141 -2.3638
C -0.7939 1.7001 2.0588
N 0.6581 -1.6739 -0.4874
C 2.1909 -2.1458 -2.8485
O -1.9149 -2.0597 -0.6559
H -3.1497 -1.8285 1.6718
C -1.5577 1.1738 1.0175
SMILES: CS(=O)(=O)/C=N/OC(=O)CCc1ccccc1

30
C11H13NO4S
C -1.7012 -0.8822 1.4141
C -0.3213 2.1662 1.3943
H -0.5680 -3.8098 0.1348
C -0.2994 -0.6650 -2.1755
H 0.4619 -1.4387 -2.1307
H 1.5863 -2.8150 0.8440
H 0.3637 1.1328 3.1478
C -0.4941 -0.3136 1.8226
O 0.6546 0.0361 -4.4848
H -2.6260 -0.3437 1.5806
H 1.6315 -0.5952 1.9207
H -1.2012 -1.0498 -2.6490
H -1.3876 1.2284 3.0020
C 1.8039 1.1598 -2.5009
H -2.6760 -2.5648 0.5097
S 0.2579 0.6215 -3.2398
H -0.5194 -0.2631 -1.1918
H -0.3444 3.1412 1.8798
C 0.6627 -2.2746 0.9974
O -0.6741 1.7038 -3.2061
O 0.8075 1.7210 -0.6211
C 1.0107 2.0477 0.7056
C 0.6883 -1.0234 1.6058
H 2.6651 1.0721 -3.1505
N 2.0063 1.6338 -1.3381
O 2.0816 2.1696 1.2123
C -1.7306 -2.1341 0.8092
H -1.1255 2.1163 0.6629
C -0.5469 -2.8339 0.5989
C -0.4665 1.0565 2.4459
SMILES: CS(=O)(=O)/C=N\OC(=O)CCc1ccccc1

20
C6H11BrO2
H -1.2420 -0.1557 2.3137
H -2.3143 1.0227 1.5532
H 1.4489 -2.8550 0.1989
C 1.2161 -0.8659 1.0008
C 2.0555 -2.0457 0.5881
C -0.6066 0.5080 0.3670
C -1.1540 0.9078 -0.9864
H -1.8550 1.7294 -0.8271
H 0.4911 2.1778 -1.5877
Br 3.2434 -1.5023 -0.8478
C -1.6825 0.1546 1.3693
H 2.6790 -2.3616 1.4139
H 0.0404 1.2897 0.7659
H -1.7309 0.0711 -1.3860
O 1.4278 -0.2082 1.9869
H 0.6332 0.5104 -2.1393
O 0.2266 -0.6576 0.1308
H -0.5011 1.6072 -2.9270
H -2.3059 -0.6507 0.9817
C -0.0696 1.3239 -1.9687
SMILES: CC[C@@H](C)OC(=O)CBr

21
C7H7F2NO4
C -2.0220 1.0705 0.4741
H -0.7311 -0.7731 -1.3733
O -0.0679 1.8531 -2.2786
C -0.5937 1.3117 -1.3431
C -0.1695 0.2706 1.8404
H 2.9175 -2.9656 -0.1881
F 0.7417 -0.7048 2.0768
N -1.6930 1.7973 -0.6499
H 1.6218 -0.0818 -1.7661
O -2.9255 1.3087 1.2327
H -2.1676 2.6483 -0.9055
O 2.8270 -2.0152 -0.3332
C -0.9909 -0.0478 0.6088
O 0.6823 -2.6447 -0.4834
H -0.7896 0.3905 2.7262
H -1.4988 -0.9915 0.7961
H 1.8141 0.2810 -0.0675
C -0.2421 -0.0348 -0.7331
F 0.5234 1.4286 1.6481
C 1.2460 -0.3230 -0.7701
C 1.5178 -1.7780 -0.5113
SMILES: O=C(O)C[C@@H]1C(=O)NC(=O)[C@@H]1C(F)F

20
C7H10O2S
H 1.5886 -0.2901 -2.3313
S 2.3906 -1.3085 -0.2896
H 2.0512 0.0685 1.5927
O -2.1994 1.6782 0.1866
H 3.3311 -0.0188 -2.0920
O 0.4110 1.4162 -0.8170
C 2.5200 -0.7363 -1.9927
C 0.5913 0.6575 0.1178
H -0.5559 0.4690 1.8918
H -1.8694 -0.1076 -0.7942
H 2.6975 1.0284 0.2307
C -1.9000 0.2957 0.2234
H 2.7405 -1.6156 -2.5930
C -3.8110 -0.9838 1.5749
C -0.5498 0.0389 0.8866
C -2.9634 -0.3912 0.9578
H -4.5714 -1.4940 2.1117
H -1.5227 2.0662 -0.3799
H -0.3643 -1.0313 0.9932
C 1.9858 0.2588 0.5225
SMILES: C#C[C@@H](O)CC(=O)CSC